Conformers (calculated, gas phase, atoms numbered as in the SMILES, hydrogens last, ±0.4 kJ/mol)

NS(=O)(=O)[C@@H]1CCCN[C@@H]1C(=O)N[C@@H]1C[C@@H]2CNC[C@@]2(C(=O)O)S1:

conformer: shape | ΔE (kJ/mol)
1: H25-N1-S2-O3 -135°; N1-S2-C5-C6 165°; N9-C10-C11-O12 45°; C10-C11-N13-C14 -165°; C11-N13-C14-C15 -168°; S2 on C5 equatorial; C11 on C10 axial; hydrogen bond N1-H···O22 1.97 Å; hydrogen bond N13-H···O3 1.93 Å; hydrogen bond O23-H···O3 2.08 Å | 0.00
2: H25-N1-S2-O3 138°; N1-S2-C5-C6 154°; N9-C10-C11-O12 55°; C10-C11-N13-C14 -160°; C11-N13-C14-C15 -152°; S2 on C5 equatorial; C11 on C10 axial; hydrogen bond N13-H···O4 1.94 Å | 3.51
3: H25-N1-S2-O3 135°; N1-S2-C5-C6 -71°; N9-C10-C11-O12 -31°; C10-C11-N13-C14 178°; C11-N13-C14-C15 -102°; S2 on C5 equatorial; C11 on C10 axial | 12.26
4: H25-N1-S2-O3 7°; N1-S2-C5-C6 -71°; N9-C10-C11-O12 166°; C10-C11-N13-C14 -170°; C11-N13-C14-C15 -121°; S2 on C5 axial; C11 on C10 equatorial | 17.36
5: H25-N1-S2-O3 -152°; N1-S2-C5-C6 62°; N9-C10-C11-O12 156°; C10-C11-N13-C14 179°; C11-N13-C14-C15 -177°; hydrogen bond N1-H···O12 2.18 Å | 24.40

NS(=O)(=O)[C@@H]1CCCN[C@@H]1C(=O)N[C@H]1C[C@H]2CNC[C@@]2(C(=O)O)S1:

1: H25-N1-S2-O3 -38°; N1-S2-C5-C6 -148°; N9-C10-C11-O12 -179°; C10-C11-N13-C14 -178°; C11-N13-C14-C15 89°; hydrogen bond N1-H···O12 1.90 Å; hydrogen bond N13-H···N18 2.23 Å | 0.00
2: H25-N1-S2-O3 -167°; N1-S2-C5-C6 -143°; N9-C10-C11-O12 -133°; C10-C11-N13-C14 13°; C11-N13-C14-C15 90°; S2 on C5 axial; C11 on C10 equatorial; hydrogen bond N1-H···O12 1.92 Å; hydrogen bond N9-H···O3 2.10 Å; hydrogen bond N13-H···N18 2.10 Å | 9.33
3: H25-N1-S2-O3 167°; N1-S2-C5-C6 46°; N9-C10-C11-O12 -149°; C10-C11-N13-C14 173°; C11-N13-C14-C15 131°; S2 on C5 equatorial; C11 on C10 axial; hydrogen bond N1-H···O12 1.91 Å | 14.52
4: H25-N1-S2-O3 32°; N1-S2-C5-C6 179°; N9-C10-C11-O12 151°; C10-C11-N13-C14 -170°; C11-N13-C14-C15 122°; hydrogen bond N1-H···O12 1.99 Å | 22.69

Clc1ccc([C@@H]2O[C@@H]2c2cccs2)cc1:

1: C4-C5-C6-O7 -15°; O7-C8-C9-C10 -3° | 0.00
2: C4-C5-C6-O7 170°; O7-C8-C9-C10 180° | 0.53

C1CSCC[C@@H]2CCCSCC[C@@H]2C1:

1: differs in other angles | 0.00
2: differs in other angles | 3.41
3: differs in other angles | 5.85
4: differs in other angles | 11.36
5: differs in other angles | 23.11